Distorted molecules, computed positions (bohr), displacements from the relaxed shape (bohr), forces (hartree/bohr, ±0.00018) and work on the way back, half of force times distance (hartree). Atoms in the order of the SMILES, hydrogens last

O/N=C(\CC1CC1)C(F)F

atom	x (bohr)	y (bohr)	z (bohr)	dx (bohr)	dy (bohr)	dz (bohr)	Fx (hartree/bohr)	Fy (hartree/bohr)	Fz (hartree/bohr)	work (hartree)
O1	4.914	-1.318	0.398	0.000	0.000	0.000	-0.0036	0.0010	-0.0037	0.0000
N2	4.060	-0.132	-1.793	0.000	0.000	0.000	0.0043	0.0018	-0.0012	0.0000
C3	1.973	1.021	-1.417	0.000	0.000	0.000	-0.0077	0.0198	0.0050	0.0000
C4	0.531	1.146	1.019	0.000	0.000	0.000	-0.0020	-0.0007	-0.0003	0.0000
C5	-0.774	-1.319	1.642	0.000	0.000	0.000	0.0005	-0.0001	0.0004	0.0000
C6	-3.091	-1.253	3.278	0.000	0.000	0.000	0.0005	-0.0001	-0.0008	0.0000
C7	-3.313	-1.875	0.511	0.000	0.000	0.000	-0.0002	0.0004	0.0001	0.0000
C8	1.015	2.353	-3.716	0.000	0.000	0.000	-0.0188	0.0310	0.0096	0.0000
F9	0.747	5.623	-3.088	-0.064	0.754	0.145	0.0076	-0.0913	-0.0165	0.0359
F10	-1.348	1.534	-4.299	0.000	0.000	0.000	0.0187	0.0214	0.0075	0.0000
H11	6.481	-2.054	-0.144	0.000	0.000	0.000	0.0005	-0.0003	-0.0004	0.0000
H12	-0.869	2.652	0.877	0.000	0.000	0.000	0.0010	0.0001	-0.0005	0.0000
H13	1.848	1.640	2.523	0.000	0.000	0.000	0.0005	0.0003	0.0000	0.0000
H14	0.484	-2.905	1.899	0.000	0.000	0.000	-0.0001	-0.0003	0.0001	0.0000
H15	-3.356	-2.756	4.629	0.000	0.000	0.000	0.0001	-0.0002	0.0000	0.0000
H16	-3.755	0.577	3.889	0.000	0.000	0.000	-0.0001	0.0004	0.0000	0.0000
H17	-3.731	-3.801	-0.004	0.000	0.000	0.000	-0.0001	-0.0005	-0.0002	0.0000
H18	-4.119	-0.461	-0.718	0.000	0.000	0.000	-0.0003	0.0001	0.0002	0.0000
H19	2.241	2.081	-5.343	0.000	0.000	0.000	-0.0008	0.0172	0.0005	0.0000

Sum of the work: 0.0359 hartree. Energy above the relaxed shape: 0.0531 hartree

C=C/C=C(/COC)C(=O)C(N)=O

atom	x (bohr)	y (bohr)	z (bohr)	dx (bohr)	dy (bohr)	dz (bohr)	Fx (hartree/bohr)	Fy (hartree/bohr)	Fz (hartree/bohr)	work (hartree)
C1	-3.498	-6.571	-2.330	0.182	0.028	-0.004	-0.1111	-0.0976	-0.0190	0.0114
C2	-3.299	-4.429	-1.378	-0.064	-0.088	-0.105	-0.0042	0.1642	0.0851	0.0116
C3	-0.877	-3.114	-1.464	-0.109	0.042	-0.030	0.0521	0.0029	0.0053	0.0029
C4	0.060	-0.891	-0.444	0.103	0.030	0.008	-0.1121	-0.0491	-0.0052	0.0065
C5	2.478	0.055	-0.557	-0.150	0.065	0.117	0.0845	-0.0261	-0.1179	0.0141
O6	2.532	2.517	-1.313	0.003	-0.051	0.066	-0.0064	0.0531	-0.0210	0.0021
C7	4.882	3.827	-0.972	0.045	0.019	-0.083	-0.0155	0.0183	0.0471	0.0021
C8	-1.777	0.740	0.853	0.059	-0.052	-0.001	0.0371	-0.0002	0.0107	-0.0011
O9	-3.943	0.925	0.354	0.117	-0.047	0.042	-0.0611	0.0016	-0.0176	0.0040
C10	-0.835	2.277	3.029	-0.008	-0.113	-0.038	0.0173	0.0705	0.0558	0.0051
N11	-2.314	4.509	3.607	0.043	0.161	-0.009	0.0226	-0.0826	-0.0690	0.0059
O12	1.124	1.868	4.220	0.025	0.014	0.018	-0.0246	-0.0056	-0.0169	0.0005
H13	-2.154	-7.598	-3.234	0.058	0.002	0.106	0.0401	-0.0246	-0.0249	0.0002
H14	-5.503	-7.398	-2.220	0.011	0.087	-0.015	0.0362	0.0034	-0.0044	-0.0004
H15	-4.873	-3.241	-0.266	-0.148	0.109	0.027	0.0315	-0.0372	-0.0326	0.0048
H16	0.634	-4.363	-2.258	-0.034	-0.116	0.157	-0.0108	0.0137	0.0002	0.0006
H17	3.501	-0.135	0.973	-0.097	0.062	-0.165	0.0471	-0.0124	0.0892	0.0100
H18	3.659	-1.176	-2.071	0.018	-0.058	0.027	-0.0222	0.0191	0.0262	0.0004
H19	4.651	5.970	-1.521	0.032	0.211	-0.034	0.0030	-0.0495	0.0076	0.0053
H20	6.416	2.869	-1.931	0.030	-0.074	0.020	0.0022	0.0021	-0.0087	0.0001
H21	5.312	3.694	1.191	0.031	-0.051	0.064	-0.0029	0.0079	-0.0358	0.0014
H22	-4.020	4.523	2.853	0.017	0.063	0.110	-0.0160	0.0031	-0.0045	0.0003
H23	-1.991	5.401	5.129	0.002	0.011	-0.026	0.0132	0.0250	0.0501	0.0005

Sum of the work: 0.0882 hartree. Energy above the relaxed shape: 0.0885 hartree

C=C/C=C/C=C/C=C\c1ccncc1

atom	x (bohr)	y (bohr)	z (bohr)	dx (bohr)	dy (bohr)	dz (bohr)	Fx (hartree/bohr)	Fy (hartree/bohr)	Fz (hartree/bohr)	work (hartree)
C1	-11.073	-0.636	3.304	0.003	0.072	0.028	0.0214	-0.0042	-0.0015	0.0001
C2	-8.940	-0.756	1.922	0.001	-0.035	0.008	-0.0042	0.0050	-0.0057	0.0001
C3	-6.504	-0.021	2.895	-0.007	0.015	-0.033	-0.0095	-0.0015	0.0184	0.0003
C4	-4.380	-0.064	1.547	-0.037	-0.006	-0.017	0.0309	0.0030	0.0021	0.0006
C5	-1.916	0.583	2.667	-0.006	-0.039	0.086	0.0009	0.0020	-0.0428	0.0019
C6	0.240	0.674	1.257	-0.010	0.074	0.034	-0.0123	-0.0266	-0.0354	0.0015
C7	2.697	1.320	2.220	0.046	-0.037	-0.060	-0.0377	0.0110	0.0367	0.0022
C8	4.906	1.317	1.085	-0.016	-0.007	-0.035	0.0362	0.0041	-0.0059	0.0002
C9	5.469	0.375	-1.451	-0.015	-0.001	-0.026	-0.0260	-0.0191	0.0252	0.0001
C10	4.418	-1.831	-2.437	0.014	-0.024	0.002	-0.0037	0.0075	0.0066	0.0001
C11	5.062	-2.509	-4.866	-0.001	0.051	-0.002	-0.0226	-0.0514	-0.0165	0.0013
N12	6.710	-1.320	-6.316	0.007	0.009	0.018	0.0039	0.0071	0.0003	0.0000
C13	7.748	0.722	-5.239	-0.017	-0.014	0.102	0.0276	0.0072	-0.0726	0.0040
C14	7.135	1.601	-2.936	-0.107	-0.037	0.001	0.0441	0.0509	0.0158	0.0033
H15	-12.788	-1.177	2.480	0.079	0.056	0.027	-0.0233	-0.0059	-0.0090	0.0012
H16	-11.100	-0.183	5.292	-0.037	-0.018	0.044	0.0036	0.0041	0.0003	0.0001
H17	-8.968	-1.338	-0.088	0.032	-0.064	-0.031	-0.0038	0.0037	0.0141	0.0004
H18	-6.400	0.543	4.892	0.024	0.024	-0.009	-0.0017	-0.0023	-0.0084	0.0000
H19	-4.412	-0.604	-0.441	0.004	0.009	-0.032	0.0008	0.0004	0.0038	0.0001
H20	-1.835	1.239	4.551	0.009	0.059	-0.003	-0.0023	0.0021	0.0209	0.0000
H21	0.142	0.029	-0.813	-0.031	-0.031	-0.064	-0.0011	0.0124	0.0330	0.0012
H22	2.594	2.034	4.172	0.010	-0.077	-0.011	0.0050	-0.0017	-0.0083	-0.0001
H23	6.489	2.160	2.137	-0.023	0.021	0.016	-0.0058	-0.0060	-0.0074	0.0001
H24	3.147	-2.965	-1.323	0.037	-0.024	0.015	-0.0014	-0.0018	-0.0004	0.0000
H25	4.160	-4.307	-5.697	-0.077	-0.055	-0.031	0.0159	0.0306	0.0123	0.0016
H26	9.098	1.802	-6.562	-0.012	0.088	-0.028	-0.0199	-0.0180	0.0277	0.0011
H27	8.219	3.269	-2.250	0.045	-0.054	0.001	-0.0149	-0.0123	-0.0035	0.0000

Sum of the work: 0.0213 hartree. Energy above the relaxed shape: 0.0216 hartree

N#C[C@@H]1C(=O)OC[C@@H]1C=O

atom	x (bohr)	y (bohr)	z (bohr)	dx (bohr)	dy (bohr)	dz (bohr)	Fx (hartree/bohr)	Fy (hartree/bohr)	Fz (hartree/bohr)	work (hartree)
N1	-5.422	0.013	-0.610	-0.023	-0.040	0.058	0.0373	0.0128	0.0025	0.0006
C2	-3.358	0.831	-0.559	0.019	-0.046	0.037	-0.0236	0.0028	-0.0095	0.0005
C3	-0.701	1.868	-0.442	0.082	0.053	-0.025	-0.0455	-0.0132	-0.0278	0.0019
C4	0.539	1.726	-3.001	0.050	0.012	0.033	-0.0207	0.0747	-0.0875	0.0015
O5	0.217	3.296	-4.777	-0.014	0.104	-0.069	0.0152	-0.0596	0.0664	0.0055
O6	1.994	-0.295	-3.171	-0.019	0.025	-0.029	0.0079	-0.0078	-0.0027	0.0001
C7	1.864	-1.756	-0.836	-0.010	0.025	0.020	0.0265	-0.0339	-0.0421	0.0010
C8	0.817	0.031	0.863	-0.093	-0.022	-0.284	0.0373	0.0391	0.1776	0.0274
C9	-0.447	-1.100	3.419	-0.103	0.129	0.056	0.0848	-0.1355	-0.0917	0.0157
O10	-0.003	-3.435	3.801	0.106	0.019	0.022	-0.0193	0.0794	-0.0029	0.0003
H11	-0.711	3.709	0.338	0.104	-0.056	0.108	-0.0014	0.0181	0.0038	0.0004
H12	0.553	-3.284	-1.151	-0.012	0.061	-0.023	-0.0008	-0.0103	-0.0025	0.0003
H13	3.793	-2.498	-0.429	0.046	0.016	0.039	-0.0195	0.0077	-0.0016	0.0004
H14	2.501	1.205	1.978	0.028	0.020	0.096	-0.0338	-0.0250	-0.0332	0.0023
H15	-1.478	-0.081	4.611	-0.001	-0.073	-0.003	-0.0446	0.0507	0.0512	0.0019

Sum of the work: 0.0597 hartree. Energy above the relaxed shape: 0.0600 hartree

C/C([SiH3])=C/CO

atom	x (bohr)	y (bohr)	z (bohr)	dx (bohr)	dy (bohr)	dz (bohr)	Fx (hartree/bohr)	Fy (hartree/bohr)	Fz (hartree/bohr)	work (hartree)
C1	0.725	2.154	3.346	-0.013	-0.023	0.044	-0.0146	0.0214	-0.0224	0.0006
C2	0.363	0.490	1.109	0.019	0.038	0.043	-0.0058	-0.0158	-0.0463	0.0014
Si3	-0.238	-2.976	1.804	-0.019	-0.012	0.008	-0.0072	0.0124	-0.0112	0.0001
C4	0.453	1.339	-1.368	0.021	-0.042	-0.079	0.0021	0.0213	0.0567	0.0027
C5	0.146	-0.160	-3.683	0.002	-0.055	-0.009	0.0069	0.0191	-0.0185	0.0004
O6	-1.885	0.775	-5.221	0.022	-0.008	-0.054	-0.0190	-0.0072	0.0232	0.0008
H7	2.334	1.610	4.381	-0.041	0.023	-0.027	0.0195	-0.0082	0.0168	0.0007
H8	1.026	4.095	2.691	-0.013	-0.026	-0.003	-0.0011	-0.0006	0.0041	0.0000
H9	-0.927	2.110	4.556	-0.044	-0.019	-0.016	-0.0011	-0.0002	0.0042	0.0000
H10	-2.159	-4.090	0.052	-0.040	0.005	-0.042	0.0050	0.0021	0.0046	0.0002
H11	-1.124	-3.162	4.391	0.033	-0.030	-0.028	-0.0050	-0.0007	0.0089	0.0002
H12	2.097	-4.386	1.655	-0.038	0.068	0.044	0.0096	-0.0078	-0.0023	0.0005
H13	0.742	3.409	-1.605	0.015	0.011	-0.039	-0.0013	-0.0147	-0.0026	0.0000
H14	-0.061	-2.108	-3.216	0.001	0.014	0.057	-0.0035	-0.0184	-0.0015	0.0002
H15	1.822	0.095	-4.882	0.008	-0.029	-0.025	-0.0036	-0.0047	0.0035	0.0000
H16	-3.397	0.720	-4.123	0.003	0.001	0.015	0.0191	0.0020	-0.0173	0.0001

Sum of the work: 0.0079 hartree. Energy above the relaxed shape: 0.0079 hartree